Calculated enthalpies of homolysis of CN(C)C(O)Cc1ccccc1 (isolated molecules, 298.15 K, machine-learned potential, ±0.02 eV)

| bond | radicals formed | enthalpy of homolysis (eV) |
| --- | --- | --- |
| C-H | CN(C)C(O)Cc1cc[c]cc1 + hydrogen atom ([H]) | 4.899 |
| C-H | CN(C)C(O)Cc1[c]cccc1 + hydrogen atom ([H]) | 4.883 |
| C-H | CN(C)C(O)Cc1c[c]ccc1 + hydrogen atom ([H]) | 4.881 |
| O-H | CN(C)C([O])Cc1ccccc1 + hydrogen atom ([H]) | 4.635 |
| C-C | [CH2]C(O)N(C)C + phenyl radical ([c]1ccccc1) | 4.488 |
| C-O | CN(C)[CH]Cc1ccccc1 + hydroxyl radical ([OH]) | 4.034 |
| C-H | CN(C)[C](O)Cc1ccccc1 + hydrogen atom ([H]) | 4.031 |
| C-H | [CH2]N(C)C(O)Cc1ccccc1 + hydrogen atom ([H]) | 4.024 |
| C-H | CN(C)C(O)[CH]c1ccccc1 + hydrogen atom ([H]) | 3.892 |
| C-N | C[N]C + O[CH]Cc1ccccc1 | 3.469 |
| C-N | methyl radical ([CH3]) + C[N]C(O)Cc1ccccc1 | 3.457 |
| C-C | CN(C)[CH]O + benzyl radical ([CH2]c1ccccc1) | 3.174 |